**Conformers of O=C1N[C@H](Br)[C@H]1S, computed (isolated molecules, atoms numbered as in the SMILES, hydrogens last, machine-learned potential, ±0.1 kcal/mol)**

conformer	shape	relative energy (kcal/mol)
1	C4-C6-S7-H11 63°	0.00
2	C4-C6-S7-H11 138°	0.42
3	C4-C6-S7-H11 -84°	0.45